Bonds broken and formed (calculated, isolated molecules, 298.15 K, bond dissociation enthalpies in kJ/mol, ±2 kJ/mol):

CCc1cnno1 + bromine (BrBr) -> BrCc1cnno1 + bromomethane (CBr): ΔH -4.3 kJ/mol
  broken: C-C in CCc1cnno1 329.7, Br-Br in bromine (BrBr) 192.5
  formed: C-Br in BrCc1cnno1 233.0, C-Br in bromomethane (CBr) 293.5

CN(C)CCC(C)(C)C + hydrogen chloride (Cl) -> CC(C)(C)CCl + trimethylamine (CN(C)C): ΔH 18.9 kJ/mol
  broken: C-C in CN(C)CCC(C)(C)C 334.7, Cl-H in hydrogen chloride (Cl) 431.1
  formed: C-Cl in CC(C)(C)CCl 360.1, C-H in trimethylamine (CN(C)C) 386.8

CC(=O)CC(C)CC=O + chlorine (ClCl) -> CC(CCl)CC=O + acetyl chloride (CC(=O)Cl): ΔH -118.6 kJ/mol
  broken: C-C in CC(=O)CC(C)CC=O 351.6, Cl-Cl in chlorine (ClCl) 242.0
  formed: C-Cl in CC(CCl)CC=O 359.8, C-Cl in acetyl chloride (CC(=O)Cl) 352.4